## Geometry and vibrations (calculated, gas phase, Å, at the energy minimum)

### ONc1ccc(SC[C@@]23C[C@H](Cl)CN[C@@H]2C[C@@H]2CNCC[C@H]23)cn1, C17H25ClN4OS

49
ONc1ccc(SC[C@@]23C[C@H](Cl)CN[C@@H]2C[C@@H]2CNCC[C@H]23)cn1 C17H25ClN4OS
O -1.512 4.532 5.950
N -0.816 3.327 5.695
C -0.536 3.148 4.337
C -1.370 3.646 3.334
C -1.055 3.334 2.024
C 0.065 2.546 1.753
S 0.523 2.117 0.103
C -0.259 0.471 0.006
C 0.141 -0.295 -1.255
C -0.403 0.399 -2.526
C 0.555 1.380 -3.177
Cl -0.125 1.893 -4.760
C 1.908 0.725 -3.383
N 2.504 0.371 -2.107
C 1.701 -0.514 -1.276
C 1.906 -2.005 -1.558
C 0.769 -2.619 -0.759
C 0.418 -4.085 -0.950
N -0.801 -4.459 -0.233
C -1.931 -3.585 -0.536
C -1.652 -2.084 -0.370
C -0.413 -1.750 -1.183
C 0.834 2.124 2.833
N 0.550 2.415 4.102
H -2.299 4.238 6.415
H 0.047 3.342 6.224
H -2.219 4.260 3.586
H -1.666 3.697 1.209
H 0.058 -0.083 0.892
H -1.340 0.606 0.050
H -1.353 0.891 -2.303
H -0.612 -0.361 -3.282
H 0.666 2.296 -2.602
H 2.581 1.393 -3.917
H 1.783 -0.174 -3.992
H 2.705 1.216 -1.589
H 2.047 -0.345 -0.253
H 2.902 -2.328 -1.260
H 1.781 -2.223 -2.623
H 0.966 -2.455 0.310
H 1.225 -4.739 -0.621
H 0.255 -4.279 -2.015
H -0.620 -4.439 0.763
H -2.219 -3.772 -1.575
H -2.771 -3.889 0.088
H -1.492 -1.860 0.689
H -2.522 -1.511 -0.701
H -0.631 -2.047 -2.216
H 1.726 1.535 2.662

Frequencies (harmonic, cm-1): 15, 16, 26, 47, 64, 76, 85, 110, 146, 148, 151, 199, 212, 215, 244, 262, 291, 296, 318, 330, 332, 358, 370, 393, 398, 414, 423, 446, 467, 483, 498, 505, 523, 548, 581, 623, 644, 661, 664, 727, 760, 770, 781, 796, 805, 821, 836, 850, 874, 897, 901, 907, 908, 931, 960, 969, 980, 981, 990, 992, 1031, 1033, 1044, 1065, 1066, 1088, 1094, 1120, 1126, 1137, 1140, 1145, 1147, 1154, 1172, 1184, 1195, 1220, 1232, 1252, 1260, 1264, 1269, 1284, 1288, 1306, 1307, 1318, 1324, 1326, 1333, 1336, 1349, 1369, 1372, 1382, 1387, 1394, 1397, 1405, 1409, 1412, 1419, 1455, 1474, 1482, 1489, 1491, 1496, 1497, 1500, 1503, 1513, 1514, 1614, 1636, 2971, 2988, 3016, 3017, 3024, 3025, 3032, 3034, 3037, 3041, 3065, 3078, 3085, 3092, 3093, 3102, 3107, 3116, 3171, 3195, 3233, 3511, 3528, 3537, 3824
Zero-point energy: 261.8 kcal/mol
Entropy at 298.15 K (vibrations below 60 cm^-1 counted as 60): 649.1 J/(mol K)
Rotational constants (GHz): 0.262, 0.111, 0.089

### CSC[C@@H](C)OC(=O)CCN, C7H15NO2S

26
CSC[C@@H](C)OC(=O)CCN C7H15NO2S
C 0.059 2.117 2.834
S -1.704 1.909 2.519
C -1.616 1.188 0.869
C -1.242 -0.288 0.885
C -2.378 -1.180 1.320
O -0.898 -0.696 -0.461
C 0.341 -0.388 -0.873
O 1.146 0.202 -0.191
C 0.582 -0.867 -2.279
C 1.997 -0.590 -2.750
N 2.951 -1.362 -1.959
H 0.501 2.773 2.088
H 0.150 2.574 3.816
H 0.581 1.164 2.834
H -2.600 1.314 0.416
H -0.892 1.754 0.285
H -0.363 -0.436 1.509
H -2.702 -0.895 2.319
H -2.065 -2.222 1.334
H -3.219 -1.077 0.634
H 0.374 -1.937 -2.309
H -0.151 -0.378 -2.922
H 2.080 -0.908 -3.789
H 2.178 0.490 -2.720
H 3.018 -0.951 -1.036
H 3.871 -1.309 -2.373

Frequencies (harmonic, cm-1): 31, 35, 57, 70, 111, 139, 146, 179, 211, 234, 268, 281, 312, 316, 377, 413, 447, 521, 600, 682, 725, 794, 834, 868, 873, 886, 916, 941, 976, 987, 994, 1076, 1084, 1109, 1127, 1175, 1176, 1239, 1249, 1252, 1278, 1355, 1363, 1368, 1391, 1412, 1422, 1437, 1455, 1462, 1476, 1486, 1501, 1506, 1510, 1658, 1775, 3006, 3049, 3050, 3058, 3058, 3090, 3095, 3109, 3119, 3132, 3141, 3142, 3151, 3511, 3597
Zero-point energy: 139.9 kcal/mol
Entropy at 298.15 K (vibrations below 60 cm^-1 counted as 60): 492.7 J/(mol K)
Rotational constants (GHz): 1.748, 0.436, 0.380

### C#Cc1cc(C(C)C)cc(N(C)C)c1, C13H17N

31
C#Cc1cc(C(C)C)cc(N(C)C)c1 C13H17N
C 1.308 2.673 3.474
C 1.002 1.939 2.566
C 0.636 1.067 1.489
C 0.095 1.596 0.318
C -0.278 0.738 -0.714
C -0.872 1.285 -1.992
C -2.155 2.070 -1.728
C 0.142 2.145 -2.745
C -0.098 -0.632 -0.564
C 0.468 -1.185 0.599
N 0.689 -2.552 0.709
C -0.034 -3.423 -0.195
C 0.923 -3.086 2.035
C 0.818 -0.310 1.634
H 1.576 3.320 4.272
H -0.036 2.665 0.232
H -1.123 0.428 -2.623
H -2.890 1.459 -1.205
H -2.593 2.410 -2.667
H -1.952 2.949 -1.116
H 1.046 1.580 -2.968
H -0.282 2.505 -3.682
H 0.428 3.013 -2.149
H -0.404 -1.275 -1.376
H 0.229 -4.453 0.030
H 0.251 -3.230 -1.227
H -1.122 -3.312 -0.110
H 1.831 -2.665 2.463
H 0.093 -2.888 2.723
H 1.064 -4.160 1.958
H 1.236 -0.673 2.559

Frequencies (harmonic, cm-1): 29, 52, 87, 110, 134, 147, 160, 179, 214, 233, 254, 272, 288, 314, 326, 386, 398, 413, 481, 487, 542, 571, 611, 619, 631, 640, 656, 708, 846, 861, 869, 881, 895, 932, 959, 974, 1000, 1035, 1086, 1096, 1134, 1141, 1156, 1170, 1193, 1207, 1261, 1267, 1311, 1347, 1350, 1371, 1392, 1402, 1422, 1449, 1476, 1483, 1492, 1494, 1497, 1498, 1508, 1514, 1516, 1520, 1538, 1635, 1643, 2163, 2982, 2988, 3031, 3032, 3034, 3088, 3090, 3105, 3110, 3115, 3117, 3134, 3143, 3195, 3205, 3230, 3463
Zero-point energy: 167.2 kcal/mol
Entropy at 298.15 K (vibrations below 60 cm^-1 counted as 60): 506.9 J/(mol K)
Rotational constants (GHz): 0.745, 0.535, 0.335

### CCC[C@@](O)(OC)S(C)(=O)=O, C6H14O4S

25
CCC[C@@](O)(OC)S(C)(=O)=O C6H14O4S
C -2.881 -0.834 0.529
C -1.442 -0.690 0.053
C -0.853 0.643 0.491
C 0.620 0.830 0.186
O 1.018 2.040 0.724
O 1.439 -0.237 0.576
C 1.460 -0.470 1.981
S 0.960 0.967 -1.632
C 1.409 -0.647 -2.183
O -0.243 1.365 -2.302
O 2.135 1.799 -1.710
H -2.937 -0.780 1.617
H -3.504 -0.037 0.124
H -3.308 -1.786 0.218
H -0.836 -1.510 0.443
H -1.416 -0.758 -1.035
H -1.387 1.467 0.019
H -0.966 0.771 1.570
H 1.817 2.317 0.251
H 2.239 -1.206 2.152
H 0.505 -0.868 2.327
H 1.693 0.446 2.520
H 1.577 -0.534 -3.252
H 2.311 -0.958 -1.670
H 0.588 -1.332 -1.995

Frequencies (harmonic, cm-1): 56, 82, 101, 125, 147, 175, 200, 204, 242, 257, 291, 299, 313, 344, 356, 380, 444, 502, 528, 556, 627, 697, 756, 790, 846, 928, 940, 978, 991, 1051, 1087, 1103, 1127, 1163, 1171, 1184, 1204, 1229, 1284, 1323, 1337, 1351, 1359, 1408, 1420, 1431, 1453, 1464, 1471, 1484, 1503, 1508, 1510, 1516, 1525, 3037, 3038, 3041, 3052, 3070, 3082, 3109, 3116, 3118, 3122, 3160, 3173, 3202, 3690
Zero-point energy: 131.3 kcal/mol
Entropy at 298.15 K (vibrations below 60 cm^-1 counted as 60): 470.4 J/(mol K)
Rotational constants (GHz): 1.217, 0.819, 0.657

### C#C[C@@H]1CC(=O)N([N+](=O)[O-])C1, C6H6N2O3

17
C#C[C@@H]1CC(=O)N([N+](=O)[O-])C1 C6H6N2O3
C -1.482 2.241 -2.108
C -0.743 1.661 -1.355
C 0.139 0.943 -0.445
C 0.915 -0.209 -1.090
C 1.194 -1.175 0.044
O 1.935 -2.112 0.043
N 0.355 -0.750 1.106
N 0.036 -1.577 2.187
O 0.864 -2.383 2.533
O -1.059 -1.371 2.686
C -0.619 0.256 0.700
H -2.130 2.758 -2.772
H 0.851 1.645 -0.007
H 0.295 -0.734 -1.817
H 1.838 0.088 -1.578
H -0.846 0.925 1.523
H -1.542 -0.207 0.350

Frequencies (harmonic, cm-1): 56, 79, 102, 129, 193, 239, 260, 364, 422, 487, 503, 522, 602, 625, 664, 667, 718, 782, 838, 874, 920, 1019, 1054, 1066, 1119, 1174, 1198, 1241, 1250, 1281, 1310, 1334, 1360, 1400, 1471, 1531, 1642, 1845, 2183, 3058, 3070, 3074, 3152, 3156, 3461
Zero-point energy: 76.5 kcal/mol
Entropy at 298.15 K (vibrations below 60 cm^-1 counted as 60): 412.8 J/(mol K)
Rotational constants (GHz): 2.271, 0.759, 0.588